Reaction thermochemistry, computed (gas phase, 298.15 K, from a machine-learned potential, ±3 kJ/mol)

reaction: type, ΔH (kJ/mol), Gibbs energy of reaction (kJ/mol)
- COC(=O)CCCCC=[N+]=[N-] + C -> CCCCC=[N+]=[N-] + COC(C)=O: exchange of groups with methane, 11, -5
- COC(=O)CCCCC=[N+]=[N-] + ClCl -> COC(=O)CCCC(Cl)C=[N+]=[N-] + Cl: chlorination of a saturated carbon, -133, -132
- COC(=O)CCCCC=[N+]=[N-] + ClCl -> COC(=O)CC(Cl)CCC=[N+]=[N-] + Cl: chlorination of a saturated carbon, -128, -125
- COC(=O)CCCCC=[N+]=[N-] + C -> C=[N+]=[N-] + CCCCCC(=O)OC: exchange of groups with methane, 12, 2
- COC(=O)CCCCC=[N+]=[N-] + O -> COC(=O)CCCCCO + N#N: exchange of diazo nitrogen for water, -248, -243
- COC(=O)CCCCC=[N+]=[N-] + O -> CO + [N-]=[N+]=CCCCCC(=O)O: hydrolysis of the C(=O)-O bond, 19, 12
- C#CCC(CN)CP(C)C + [H][H] -> C=CCC(CN)CP(C)C: hydrogenation of the C#C bond to C=C, -165, -128
- C#CCC(CN)CP(C)C + C -> C#CCCCP(C)C + CCN: exchange of groups with methane, 21, 10
- C#CCC(CN)CP(C)C + ClCl -> C#CC(Cl)C(CN)CP(C)C + Cl: chlorination of a saturated carbon, -113, -110
- C#CCC(CN)CP(C)C + C -> C#CCC(C)CN + CP(C)C: exchange of groups with methane, 7, 0
- C#CCC(CN)CP(C)C + ClCl -> C#CCC(CN)C(Cl)P(C)C + Cl: chlorination of a saturated carbon, -122, -118